Computed deprotonation enthalpies (gas phase, 298.15 K, machine-learned potential, ±0.02 eV):

O=CCOC(=O)C(O)C(F)(F)F

| ion formed | atom | deprotonation enthalpy (eV) |
| --- | --- | --- |
| O=CCOC(=O)[C-](O)C(F)(F)F | C | 14.982 |
| O=CCOC(=O)C([O-])C(F)(F)F | O | 15.088 |
| O=C[CH-]OC(=O)C(O)C(F)(F)F | C | 15.090 |

O=CCOC(=O)C(O)C=O

| ion formed | atom | deprotonation enthalpy (eV) |
| --- | --- | --- |
| O=CCOC(=O)[C-](O)C=O | C | 14.275 |
| O=C[CH-]OC(=O)C(O)C=O | C | 14.841 |
| O=CCOC(=O)C([O-])C=O | O | 15.273 |

O=CCOC(=O)C(O)Cl

| ion formed | atom | deprotonation enthalpy (eV) |
| --- | --- | --- |
| O=C[CH-]OC(=O)C(O)Cl | C | 15.069 |
| O=CCOC(=O)[C-](O)Cl | C | 15.594 |